Reaction enthalpies from bond strengths (calculated, gas phase, 298.15 K, bond dissociation enthalpies in kJ/mol, ±1.9 kJ/mol)

COCCCC(=O)O + [H][H] → O + COCCCC=O
Broken: O-C in COCCCC(=O)O 457, H-H in [H][H] 435
Formed: O-H in O 496, C-H in COCCCC=O 374
ΔH = 892 - 870 = 22 kJ/mol